Isomers, computed (gas phase, 298.15 K, from a machine-learned potential, ±1.4 kJ/mol)

**C18H24ClF3**

isomer	enthalpy above the lowest of these (kJ/mol)
CC[C@@H]1C[C@@H](Cl)C[C@@H](Cc2cccc(C)c2)C[C@@H]1C(F)(F)F	7.0
CC[C@@H]1C[C@H](Cl)C[C@@H](Cc2cccc(C)c2)C[C@@H]1C(F)(F)F	4.8
CC[C@@H]1C[C@@H](Cl)C[C@H](Cc2cccc(C)c2)C[C@@H]1C(F)(F)F	2.9
CC[C@@H]1C[C@@H](Cl)C[C@H](Cc2cccc(C)c2)C[C@H]1C(F)(F)F	0.0

**C12H20F4N6O2**

isomer	enthalpy above the lowest of these (kJ/mol)
CN[C@@H]1C[C@@H](O)[C@@]1(CC(F)F)NC[C@H](c1nn[nH]n1)[C@@H](O)C(F)F	16.4
CN[C@@H]1C[C@@H](O)[C@]1(CC(F)F)NC[C@@H](c1nn[nH]n1)[C@@H](O)C(F)F	8.2
CN[C@@H]1C[C@@H](O)[C@@]1(CC(F)F)NC[C@H](c1nn[nH]n1)[C@H](O)C(F)F	5.9
CN[C@@H]1C[C@@H](O)[C@@]1(CC(F)F)NC[C@@H](c1nn[nH]n1)[C@@H](O)C(F)F	0.0

**C20H23NO3**

isomer	enthalpy above the lowest of these (kJ/mol)
O=C(Nc1ccc2ccccc2c1)[C@@H]1CCCCO[C@@H]2CCO[C@H]21	9.6
O=C(Nc1ccc2ccccc2c1)[C@@H]1CCCCO[C@H]2CCO[C@@H]21	9.3
O=C(Nc1ccc2ccccc2c1)[C@@H]1CCCCO[C@H]2CCO[C@H]21	3.2
O=C(Nc1ccc2ccccc2c1)[C@@H]1CCCCO[C@@H]2CCO[C@@H]21	0.0

**C12H15F**

isomer	enthalpy above the lowest of these (kJ/mol)
Fc1ccc(CCCC2CC2)cc1	36.3
C=CCCCCc1ccc(F)cc1	12.1
C=CC[C@@H](F)CCc1ccccc1	0.0